# Computed bonds broken and formed (isolated molecules, 298.15 K, bond dissociation enthalpies in kJ/mol, ±2 kJ/mol)

C#CC1CC(Cl)CO1 + hydrogen peroxide, OO → hydroxyacetylene, C#CO + OC1CC(Cl)CO1; broken C-C in C#CC1CC(Cl)CO1 492.7, O-O in hydrogen peroxide, OO 209.5; formed C-O in hydroxyacetylene, C#CO 512.3, C-O in OC1CC(Cl)CO1 412.5; ΔH 702.2 - 924.8 = -222.6 kJ/mol

C#CC1CC(N)CO1 + chlorine, ClCl → hydrogen chloride, Cl + C#CC1CC(N)(Cl)CO1; broken H-C in C#CC1CC(N)CO1 386.9, Cl-Cl in chlorine, ClCl 242.0; formed H-Cl in hydrogen chloride, Cl 431.1, C-Cl in C#CC1CC(N)(Cl)CO1 341.6; ΔH 628.9 - 772.7 = -143.8 kJ/mol

C#CC1CC(OC)CO1 + hydrogen fluoride, F → C#CC1CC(F)CO1 + methanol, CO; broken C-O in C#CC1CC(OC)CO1 354.2, F-H in hydrogen fluoride, F 570.3; formed C-F in C#CC1CC(F)CO1 469.7, O-H in methanol, CO 438.1; ΔH 924.5 - 907.8 = 16.7 kJ/mol

C#CC1COC(Br)C1 + hydrogen sulfide, S → SC1COC(Br)C1 + acetylene, C#C; broken C-C in C#CC1COC(Br)C1 512.2, S-H in hydrogen sulfide, S 380.5; formed C-S in SC1COC(Br)C1 302.3, C-H in acetylene, C#C 557.2; ΔH 892.7 - 859.5 = 33.2 kJ/mol

C#CC1COC(CC)C1 + hydrogen bromide, Br → bromoethane, CCBr + C#CC1CCOC1; broken C-C in C#CC1COC(CC)C1 357.8, Br-H in hydrogen bromide, Br 364.7; formed C-Br in bromoethane, CCBr 296.5, C-H in C#CC1CCOC1 391.5; ΔH 722.5 - 688.0 = 34.5 kJ/mol

C#CC1COC(Cl)C1 + water, O → C#CC1COC(O)C1 + hydrogen chloride, Cl; broken C-Cl in C#CC1COC(Cl)C1 348.4, O-H in water, O 496.4; formed C-O in C#CC1COC(O)C1 413.3, Cl-H in hydrogen chloride, Cl 431.1; ΔH 844.8 - 844.4 = 0.4 kJ/mol